Computed positions (Å) and forces (meV/Å, ±9), distorted molecules. Atoms in the order of the SMILES, hydrogens last

C#C/C=N\OC(=O)CBr

Energy above the relaxed shape: 633 meV

atom x y z Fx Fy Fz
C1 0.418 -1.273 2.735 -993 2014 -710
C2 -0.106 -0.265 2.318 25 162 -581
C3 -0.773 0.891 1.776 -1235 1043 3626
N4 -0.977 1.226 0.578 457 235 -95
O5 -0.258 0.305 -0.130 150 -225 -4317
C6 -0.244 0.631 -1.513 -897 3782 -1201
O7 -0.678 1.693 -2.051 1414 -4237 2676
C8 0.452 -0.436 -2.304 -1205 -618 -579
Br9 2.324 -0.499 -1.950 387 26 110
H10 0.905 -2.022 3.222 898 -1623 805
H11 -1.246 1.597 2.507 435 -875 -633
H12 0.012 -1.403 -2.018 370 227 -112
H13 0.291 -0.277 -3.394 195 89 1011

OB(O)/C=C/C=C/C=C/CF

Energy above the relaxed shape: 6446 meV

atom x y z Fx Fy Fz
O1 2.200 3.004 -3.543 -476 3539 -6739
B2 2.177 2.397 -2.478 3369 -2523 7383
O3 3.199 2.244 -1.524 4269 3029 -2439
C4 1.092 1.704 -1.872 -9227 -2266 -2636
C5 0.839 0.954 -0.830 5388 1070 1952
C6 -0.153 0.147 -0.395 -6689 -716 -2300
C7 -0.291 -0.554 0.706 1545 -2368 3539
C8 -1.471 -1.441 1.254 -479 14293 -23078
C9 -1.387 -1.990 2.219 -4342 -11785 19275
C10 -2.710 -2.684 2.775 4556 -6007 -5335
F11 -3.136 -2.352 3.902 -1792 2256 4745
H12 2.980 3.428 -3.863 521 240 -133
H13 4.043 2.800 -1.879 -2662 -2089 1604
H14 0.064 1.567 -2.413 1608 966 -435
H15 1.693 0.960 -0.206 978 -417 1382
H16 -1.132 0.190 -1.048 1687 -225 896
H17 0.638 -0.588 1.409 -1585 62 -1086
H18 -2.401 -1.302 0.512 1770 -607 2017
H19 -0.685 -2.163 2.922 2886 123 1610
H20 -2.389 -3.879 2.822 -415 2421 186
H21 -3.437 -2.807 1.998 -912 1005 -410